**Geometry, computed (gas phase, Å, at the energy minimum)**

44
C12H24N4O4
O -0.70 -1.45 -1.88
H 1.02 3.71 -2.21
C -0.32 0.98 -2.14
N 1.49 3.08 -2.85
C -0.64 -0.99 3.98
H 2.31 0.51 0.14
O 2.62 3.85 -3.30
H -3.15 -2.82 1.94
H -0.05 -0.26 4.54
C 3.09 -0.29 -2.15
C -1.65 0.05 -0.21
C 1.49 0.15 -0.50
H -2.16 -0.10 -2.24
H -2.42 -0.38 4.73
O -1.89 1.17 0.25
H -2.83 -0.34 2.09
H -0.81 0.50 2.58
C 0.88 1.33 -1.25
H -1.45 -3.04 2.36
C 2.68 0.94 -2.96
H 2.77 2.34 -1.34
C -1.23 -0.15 -1.66
H 3.90 -0.03 -1.46
H 2.00 0.65 -3.75
H 3.56 1.37 -3.43
H -1.38 -1.91 0.09
C -2.32 -2.39 2.50
N -1.78 -1.08 0.51
H 2.47 3.90 -4.24
C -2.67 -2.27 3.99
H 0.54 2.04 -0.49
C -1.98 -1.02 1.94
H -0.93 1.87 -2.26
H -3.73 -2.03 4.10
H 0.27 -1.39 -1.88
H 0.01 0.70 -3.14
N -1.89 -1.24 4.68
H 3.44 -1.09 -2.80
C 2.02 1.97 -2.05
H -0.08 -1.93 3.98
H 0.78 -0.36 0.14
H -2.50 -3.23 4.47
O 2.00 -0.82 -1.41
N -0.78 -0.51 2.60

Structure: O=C(N[C@H]1CCNCN1)[C@H](O)C[C@H]1COCC[C@H]1NO

44
C12H24N4O4
O 2.08 -0.27 -0.88
H 1.55 1.61 -1.36
H -2.27 2.66 1.03
H -2.71 -3.21 -2.49
O 0.32 2.52 -2.57
N -2.36 -3.08 -1.55
N 1.12 2.54 -1.37
H -1.88 -1.36 -0.47
H -0.45 0.56 -0.23
H -2.22 -1.09 -2.18
H 2.85 1.78 0.45
C 1.01 2.70 1.06
C 0.43 -2.51 -0.76
H -0.29 3.60 -0.34
C 2.15 1.68 1.28
C 1.92 0.18 1.49
H -2.44 0.90 1.15
C 0.02 2.76 2.22
C -0.88 1.56 -0.21
H -0.98 -3.34 0.66
O -0.91 1.68 2.22
C 1.59 -0.58 0.20
H -1.51 1.66 -1.09
H 0.11 -0.97 -2.07
C -1.72 1.71 1.05
H 0.53 2.72 3.18
C 0.21 2.63 -0.24
C -1.40 -4.15 -1.27
H -0.55 3.70 2.17
H 0.23 -4.48 0.11
H 2.69 2.02 2.17
C -0.41 -3.67 -0.21
H 2.90 -0.22 1.77
H 1.36 -2.86 -1.19
H 1.52 3.66 1.05
H 0.72 3.22 -3.09
N 0.77 -1.63 0.36
H 0.24 0.37 2.46
N -0.32 -1.85 -1.81
H -0.83 -4.45 -2.16
C -1.73 -1.76 -1.48
H -1.94 -5.03 -0.91
H 0.43 -1.79 1.29
O 1.06 -0.16 2.55

Structure: O=C(N[C@H]1CCNCN1)[C@H](O)C[C@@H]1COCC[C@@H]1NO

17
C4H7BO5
C -0.01 1.07 2.87
H -0.76 0.63 3.53
C -0.36 -1.30 0.07
C -0.27 0.62 1.47
C 0.70 -0.94 -0.92
H -0.78 1.20 -1.30
H -0.06 2.15 2.92
O -0.52 1.35 0.54
O -0.22 -0.72 1.37
O -0.65 0.87 -2.20
H 0.96 0.72 3.20
H 1.17 -1.88 -1.22
O 0.42 -0.82 -3.42
H 1.45 -0.30 -0.47
O -1.23 -2.08 -0.08
B 0.11 -0.25 -2.23
H 0.05 -0.33 -4.16

Structure: CC(=O)OC(=O)CB(O)O